Computed acidities (isolated molecules, 298.15 K, from a machine-learned potential, ±1.9 kJ/mol)

C#CCOP(OC)OC

ion formed: atom; deprotonation enthalpy (kJ/mol)
- [C-]#CCOP(OC)OC: C; 1542.2

C#CCC=CCC#C

- [C-]#CCC=CCC#C: C; 1579.3

CCC=CC(=O)OO

- CCC=CC(=O)O[O-]: O; 1491.9

C#CCCNC(C)=O

- C#CCC[N-]C(C)=O: N; 1491.1
- [C-]#CCCNC(C)=O: C; 1543.5
- C#CCCNC([CH2-])=O: C; 1564.6

N#CCC(=O)C=CCS

- N#C[CH-]C(=O)C=CCS: C; 1385.1
- N#CCC(=O)C=CC[S-]: S; 1400.7

CSCOC[N+](=O)[O-]

- CSCO[CH-][N+](=O)[O-]: C; 1475.3

SCSc1ncccn1

- [S-]CSc1ncccn1: S; 1444.5

COC(=O)C(C)OO

- COC(=O)C(C)O[O-]: O; 1522.3